Tautomeric equilibria, computed (gas phase, 298.15 K, ±0.7 kcal/mol):

tautomer A	tautomer B	ΔH (A to B) (kcal/mol)	ΔG (A to B) (kcal/mol)
CCCC(=O)C=CCCc1ccccc1	CCC=C(O)C=CCCc1ccccc1	9.8	9.4
CCCC(=O)C=CCCc1ccccc1	CCCC(O)=CC=CCc1ccccc1	7.7	7.4
CCCC(=O)C=CCCc1ccccc1	CCC=C(O)CC=CCc1ccccc1	12.5	12.0
CCCC(=O)C=CCCc1ccccc1	CCCC(=O)CC=CCc1ccccc1	2.2	1.2
CCc1ccc2nc(C=O)[nH]c2c1	CCc1ccc2c(c1)=NC(=CO)N=2	23.4	23.7
CCc1ccc2nc(C=O)[nH]c2c1	CCc1ccc2[nH]c(C=O)nc2c1	0.3	0.2
CCc1ccc2nc(C=O)[nH]c2c1	CCc1ccc2c(c1)=NC(C=O)N=2	34.6	34.3